## Reaction thermochemistry, computed (gas phase, 298.15 K, machine-learned potential, ±2 kJ/mol)

{"reaction": "CN(C)CNCN + ClCl (chlorine) → CN(CCl)CNCN + Cl (hydrogen chloride)", "delta_h_kj_per_mol": -139, "gibbs_energy_of_reaction_kj_per_mol": -140}
{"reaction": "CN(C)CNCN(C)C + ClCl (chlorine) → CN(C)CNC(Cl)N(C)C + Cl (hydrogen chloride)", "delta_h_kj_per_mol": -153, "gibbs_energy_of_reaction_kj_per_mol": -152}
{"reaction": "CN(C)CNCO + ClCl (chlorine) → CN(C)CNC(O)Cl + Cl (hydrogen chloride)", "delta_h_kj_per_mol": -150, "gibbs_energy_of_reaction_kj_per_mol": -147}
{"reaction": "CN(C)CNCS + ClCl (chlorine) → CN(CCl)CNCS + Cl (hydrogen chloride)", "delta_h_kj_per_mol": -131, "gibbs_energy_of_reaction_kj_per_mol": -133}
{"reaction": "CN(C)CNCS(C)(=O)=O + ClCl (chlorine) → CN(CCl)CNCS(C)(=O)=O + Cl (hydrogen chloride)", "delta_h_kj_per_mol": -136, "gibbs_energy_of_reaction_kj_per_mol": -135}
{"reaction": "CNC (dimethylamine) + ClCl (chlorine) → CNCCl + Cl (hydrogen chloride)", "delta_h_kj_per_mol": -146, "gibbs_energy_of_reaction_kj_per_mol": -145}